Proton affinities, calculated (gas phase, 298.15 K, ±1.9 kJ/mol)

CC(CCl)S(C)(=O)=O

ion formed: atom | proton affinity (kJ/mol)
CC(CCl)S(C)(=O)=[OH+]: O | 820

CC(CF)C(N)=O

CC(CF)C(N)=[OH+]: O | 881

CC(CF)N[N+](=O)[O-]

CC(CF)[NH2+][N+](=O)[O-]: N | 785

CC(CF)S(C)(=O)=O

CC(CF)S(C)(=O)=[OH+]: O | 817

CC(CN(C)C)C(=O)O

CC(C[NH+](C)C)C(=O)O: N | 974

CC(CN(C)C)[N+](=O)[O-]

CC(C[NH+](C)C)[N+](=O)[O-]: N | 942

CC(CN)CC(C)(C)C

CC(C[NH3+])CC(C)(C)C: N | 935